**Binding of pairs of molecules (computed, gas phase, best geometry found, against the relaxed molecules far apart, from a machine-learned potential, ±0.4 kJ/mol)**

pair,binding energy (kJ/mol),closest contact
O[C@@H]1CCN=N1 with acetone (CC(C)=O),41.3,H···O 1.88 Å
C[P@@H]NC(C)=O with trimethylamine (CN(C)C),25.9,H···N 1.98 Å
CC#C[SiH2]CCl with methanethiol (CS),15.1,C···H 2.95 Å
bromomethane (CBr) with naphthalene (c1ccc2ccccc2c1),18.8,H···C 2.92 Å
COC/C=C/O with water (O),29.5,O···H 1.89 Å
FC(F)C[SiH3] with hydrogen cyanide (C#N),13.9,F···H 2.27 Å

22
O[C@@H]1CCN=N1 and CC(C)=O, binding energy 41.3 kJ/mol
O -1.2464 1.2194 0.8688
C -0.8155 -0.0214 1.3167
C -0.5347 -0.0091 2.8069
C 0.7191 -0.8642 2.8983
N 1.3080 -0.8255 1.5301
N 0.5032 -0.3873 0.6977
H -1.4983 1.1233 -0.0624
H -1.5033 -0.8191 1.0164
H -1.3643 -0.3956 3.3902
H -0.3379 1.0192 3.1048
H 1.4690 -0.5180 3.6043
H 0.5111 -1.9127 3.1152
C 0.6517 1.4208 -2.0776
C -0.3125 0.2778 -2.2111
C 0.1939 -0.9542 -2.9033
O -1.4456 0.3338 -1.7683
H 0.1560 2.2911 -1.6591
H 1.4565 1.1088 -1.4121
H 1.0887 1.6623 -3.0463
H 0.5199 -0.7076 -3.9138
H -0.5806 -1.7132 -2.9353
H 1.0620 -1.3288 -2.3601

19
CC#C[SiH2]CCl and CS, binding energy 15.1 kJ/mol
C 1.9021 1.0717 -2.4866
C 1.2226 1.3339 -1.2246
C 0.6471 1.5403 -0.1747
Si -0.2196 1.7298 1.4108
C 0.4582 0.4676 2.6175
Cl -0.4186 0.6356 4.1731
H 1.9897 1.9846 -3.0724
H 2.9019 0.6814 -2.3065
H 1.3479 0.3363 -3.0669
H -1.6597 1.4878 1.2199
H -0.0062 3.0830 1.9498
H 1.5157 0.6152 2.8216
H 0.3033 -0.5465 2.2581
C -1.8610 -2.8561 -0.6433
S -0.5322 -1.6279 -0.5833
H -2.6429 -2.6223 0.0725
H -1.4103 -3.8072 -0.3727
H -2.2761 -2.9365 -1.6431
H -1.2617 -0.5706 -0.9491